## Calculated proton affinities (gas phase, 298.15 K, machine-learned potential, ±0.019 eV)

### OCc1nncs1

| ion formed | atom | proton affinity (eV) |
| --- | --- | --- |
| OCc1[nH+]ncs1 | N | 9.352 |
| OCc1n[nH+]cs1 | N | 9.316 |

### OCc1nnon1

| ion formed | atom | proton affinity (eV) |
| --- | --- | --- |
| OCc1non[nH+]1 | N | 7.990 |
| OCc1nno[nH+]1 | N | 7.875 |
| [OH2+]Cc1nnon1 | O | 7.398 |
| OCc1n[nH+]on1 | N | 7.340 |